Bonds broken and formed (computed, gas phase, 298.15 K, bond dissociation enthalpies in kcal/mol, ±0.6 kcal/mol):

CS(=O)(=O)c1ccc(Cc2ccccc2)o1 + O -> CS(=O)(=O)c1ccc(CO)o1 + c1ccccc1; broken C-C in CS(=O)(=O)c1ccc(Cc2ccccc2)o1 88.2, O-H in O 118.6; formed C-O in CS(=O)(=O)c1ccc(CO)o1 77.5, C-H in c1ccccc1 112.6; ΔH 206.8 - 190.1 = 16.7 kcal/mol

CS(=O)(=O)c1ccc([N+](=O)[O-])o1 + OO -> O=[N+]([O-])c1ccc(O)o1 + CS(=O)(=O)O; broken C-S in CS(=O)(=O)c1ccc([N+](=O)[O-])o1 84.5, O-O in OO 50.1; formed C-O in O=[N+]([O-])c1ccc(O)o1 120.3, S-O in CS(=O)(=O)O 90.4; ΔH 134.6 - 210.7 = -76.1 kcal/mol